# Computed geometry of C[C@H](OC1(C(F)F)CCC1)N(C)C, C9H17F2NO (gas phase, Å, at the energy minimum)

Rotational constants (GHz): 1.250, 0.570, 0.463

30
C[C@H](OC1(C(F)F)CCC1)N(C)C C9H17F2NO
C -0.2591 -2.2507 -1.2531
C 0.3494 -0.9109 -0.8869
O -0.6463 -0.1244 -0.1846
C -0.5035 0.0851 1.1978
C -0.8855 -1.1747 1.9506
F 0.0873 -2.1214 1.8283
F -1.0066 -0.9298 3.2832
C 0.7858 0.7436 1.7502
C -0.0982 1.7501 2.5249
C -1.3099 1.3069 1.6741
N 0.8233 -0.2102 -2.0475
C 1.6126 0.9611 -1.7199
C -0.2130 0.1320 -3.0100
H -1.2177 -2.1096 -1.7473
H -0.4230 -2.8444 -0.3587
H 0.4102 -2.7933 -1.9177
H 1.2054 -1.0511 -0.2240
H -1.8220 -1.5980 1.5877
H 1.3412 1.2209 0.9484
H 1.4502 0.1065 2.3289
H -0.2075 1.4819 3.5711
H 0.1858 2.7959 2.4482
H -2.2480 1.1130 2.1891
H -1.4853 1.9596 0.8223
H 1.0167 1.7632 -1.2636
H 2.4125 0.6839 -1.0344
H 2.0649 1.3508 -2.6304
H -0.9372 0.8510 -2.6095
H -0.7449 -0.7588 -3.3320
H 0.2623 0.5716 -3.8853